Calculated electron affinities of radicals (isolated molecules, 298.15 K, from a machine-learned potential, ±0.02 eV):

{"radical": "O=P(O)(O)Oc1cccc([S])c1", "anion": "O=P(O)(O)Oc1cccc([S-])c1", "electron_affinity_ev": 2.759}
{"radical": "[C]#Cc1cccc(P(C)(C)=O)c1", "anion": "[C-]#Cc1cccc(P(C)(C)=O)c1", "electron_affinity_ev": 3.477}
{"radical": "[O]P(=O)(O)Oc1cccc(Cc2ccccc2)c1", "anion": "O=P([O-])(O)Oc1cccc(Cc2ccccc2)c1", "electron_affinity_ev": 4.696}
{"radical": "[O]P(=O)(O)Oc1cccc(CF)c1", "anion": "O=P([O-])(O)Oc1cccc(CF)c1", "electron_affinity_ev": 4.756}
{"radical": "[O]P(=O)(O)Oc1cccc(S)c1", "anion": "O=P([O-])(O)Oc1cccc(S)c1", "electron_affinity_ev": 4.759}
{"radical": "[O]P(=O)(O)Oc1cccc([N+](=O)[O-])c1", "anion": "O=[N+]([O-])c1cccc(OP(=O)([O-])O)c1", "electron_affinity_ev": 5.021}